Conformers (computed, isolated molecules, atoms numbered as in the SMILES, hydrogens last, ±0.1 kcal/mol):

**CC(=O)Nc1cccc(NC(=O)C[N+](=O)[O-])c1**

conformer  shape                                                                                                                              energy above the lowest (kcal/mol)
1          C1-C2-N4-C5 177°; C2-N4-C5-C6 2°; C8-C9-N10-C11 -179°; C9-N10-C11-O12 -2°; N10-C11-C13-N14 -36°; hydrogen bond N10-H···O15 2.00 Å  0.00
2          C1-C2-N4-C5 177°; C2-N4-C5-C6 179°; C8-C9-N10-C11 -1°; C9-N10-C11-O12 -2°; N10-C11-C13-N14 -37°; hydrogen bond N10-H···O16 2.01 Å  0.23
3          C1-C2-N4-C5 176°; C2-N4-C5-C6 -175°; C8-C9-N10-C11 1°; C9-N10-C11-O12 2°; N10-C11-C13-N14 38°; hydrogen bond N10-H···O15 2.02 Å    0.26
4          C1-C2-N4-C5 177°; C2-N4-C5-C6 3°; C8-C9-N10-C11 -2°; C9-N10-C11-O12 2°; N10-C11-C13-N14 36°; hydrogen bond N10-H···O15 1.99 Å      1.31
5          C1-C2-N4-C5 -176°; C2-N4-C5-C6 177°; C8-C9-N10-C11 -5°; C9-N10-C11-O12 3°; N10-C11-C13-N14 -164°                                   3.12

**CCC(=O)[C@@H]1CS1**

conformer  shape                               energy above the lowest (kcal/mol)
1          C1-C2-C3-O4 -18°; C2-C3-C5-C6 20°   0.00
2          C1-C2-C3-O4 1°; C2-C3-C5-C6 -180°   0.01
3          C1-C2-C3-O4 -99°; C2-C3-C5-C6 179°  1.27

15
CCC(=O)[C@@H]1CS1 conformer 1, 0.00 kcal/mol
C 1.145 1.846 0.762
C 0.562 0.728 -0.085
C 0.025 -0.409 0.754
O 0.344 -0.568 1.911
C -0.921 -1.388 0.124
C -1.011 -1.551 -1.348
S -2.424 -0.691 -0.631
H 1.928 1.469 1.414
H 1.561 2.625 0.127
H 0.377 2.290 1.393
H 1.331 0.301 -0.736
H -0.232 1.092 -0.738
H -1.101 -2.257 0.742
H -0.368 -0.943 -1.968
H -1.215 -2.544 -1.721

15
CCC(=O)[C@@H]1CS1 conformer 2, 0.01 kcal/mol
C 1.240 0.568 -2.021
C 0.088 0.707 -1.045
C 0.225 -0.182 0.165
O 1.174 -0.910 0.345
C -0.914 -0.121 1.147
C -0.840 -0.960 2.359
S -2.002 -1.580 1.116
H 1.102 1.229 -2.874
H 2.184 0.814 -1.540
H 1.314 -0.456 -2.381
H -0.870 0.468 -1.514
H -0.012 1.736 -0.685
H -1.450 0.818 1.198
H -1.296 -0.581 3.262
H 0.057 -1.551 2.470

15
CCC(=O)[C@@H]1CS1 conformer 3, 1.27 kcal/mol
C -1.699 -0.716 -1.070
C -1.194 0.628 -0.541
C -0.217 0.416 0.587
O -0.533 0.511 1.752
C 1.187 0.053 0.185
C 2.190 -0.148 1.248
S 2.373 1.424 0.365
H -2.409 -0.562 -1.879
H -0.882 -1.326 -1.455
H -2.197 -1.274 -0.280
H -2.021 1.221 -0.158
H -0.702 1.183 -1.342
H 1.297 -0.492 -0.743
H 2.978 -0.865 1.070
H 1.829 -0.055 2.261

**O=C(CC(F)(F)F)NCCO**

conformer  shape                                                                                                                       energy above the lowest (kcal/mol)
1          O1-C2-C3-C4 135°; C2-C3-C4-F5 67°; O1-C2-N8-C9 -6°; C2-N8-C9-C10 67°; N8-C9-C10-O11 -87°; hydrogen bond O11-H···O1 1.88 Å   0.00
2          O1-C2-C3-C4 -136°; C2-C3-C4-F5 53°; O1-C2-N8-C9 -2°; C2-N8-C9-C10 66°; N8-C9-C10-O11 -87°; hydrogen bond O11-H···O1 1.89 Å  0.09
3          O1-C2-C3-C4 122°; C2-C3-C4-F5 -172°; O1-C2-N8-C9 -8°; C2-N8-C9-C10 -106°; N8-C9-C10-O11 -60°                                0.45
4          O1-C2-C3-C4 132°; C2-C3-C4-F5 -172°; O1-C2-N8-C9 -6°; C2-N8-C9-C10 83°; N8-C9-C10-O11 62°                                   1.23
5          O1-C2-C3-C4 -135°; C2-C3-C4-F5 52°; O1-C2-N8-C9 2°; C2-N8-C9-C10 -82°; N8-C9-C10-O11 178°                                   1.92

19
O=C(CC(F)(F)F)NCCO conformer 1, 0.00 kcal/mol
O -0.446 0.273 -1.643
C -0.007 -0.344 -0.683
C 0.373 -1.808 -0.847
C 1.683 -2.225 -0.233
F 1.653 -2.167 1.114
F 2.695 -1.455 -0.633
F 1.977 -3.485 -0.557
N 0.118 0.187 0.545
C -0.140 1.597 0.828
C -1.596 2.023 0.670
O -1.933 2.400 -0.642
H 0.427 -2.003 -1.914
H -0.406 -2.438 -0.419
H 0.508 -0.382 1.274
H 0.177 1.759 1.857
H 0.478 2.217 0.177
H -1.767 2.899 1.295
H -2.243 1.218 1.039
H -1.552 1.735 -1.232

19
O=C(CC(F)(F)F)NCCO conformer 2, 0.09 kcal/mol
O -1.146 -1.076 -0.869
C -0.795 0.005 -0.416
C -1.185 1.283 -1.144
C -0.100 2.317 -1.283
F 1.013 1.810 -1.814
F 0.242 2.857 -0.094
F -0.500 3.323 -2.061
N -0.104 0.137 0.729
C 0.256 -0.999 1.572
C 1.251 -1.969 0.941
O 0.644 -2.960 0.150
H -2.028 1.753 -0.639
H -1.498 0.994 -2.143
H 0.171 1.057 1.021
H 0.685 -0.577 2.479
H -0.646 -1.549 1.843
H 1.774 -2.493 1.741
H 1.993 -1.395 0.375
H -0.028 -2.522 -0.389

19
O=C(CC(F)(F)F)NCCO conformer 3, 0.45 kcal/mol
O 1.703 -0.085 -1.536
C 1.162 -0.430 -0.501
C 1.983 -0.636 0.767
C 1.556 0.218 1.930
F 2.419 0.111 2.943
F 1.477 1.510 1.603
F 0.350 -0.140 2.408
N -0.158 -0.703 -0.392
C -1.079 -0.441 -1.478
C -1.938 0.764 -1.177
O -2.658 0.463 0.012
H 1.938 -1.675 1.090
H 3.011 -0.381 0.527
H -0.556 -0.836 0.521
H -1.718 -1.312 -1.624
H -0.490 -0.277 -2.376
H -1.302 1.641 -1.036
H -2.619 0.949 -2.011
H -3.080 1.260 0.331

19
O=C(CC(F)(F)F)NCCO conformer 4, 1.23 kcal/mol
O 0.078 -1.753 -0.857
C -0.328 -0.628 -0.633
C -1.278 0.056 -1.609
C -2.485 0.703 -0.986
F -3.340 1.120 -1.921
F -2.158 1.784 -0.249
F -3.143 -0.132 -0.180
N 0.059 0.092 0.446
C 0.893 -0.509 1.474
C 2.364 -0.466 1.106
O 2.837 0.864 0.977
H -1.625 -0.707 -2.299
H -0.748 0.822 -2.174
H -0.370 0.982 0.620
H 0.732 0.044 2.397
H 0.581 -1.544 1.616
H 2.528 -1.037 0.190
H 2.946 -0.923 1.904
H 2.457 1.232 0.178

**C=C(F)COC(=O)n1c(CC)cnc1CN**

conformer  shape                                                                                                                    energy above the lowest (kcal/mol)
1          C1-C2-C4-O5 -112°; C2-C4-O5-C6 82°; C4-O5-C6-O7 5°; O5-C6-N8-C9 8°; N8-C9-C10-C11 70°; hydrogen bond N16-H···O7 2.28 Å   0.00
2          C1-C2-C4-O5 117°; C2-C4-O5-C6 172°; C4-O5-C6-O7 4°; O5-C6-N8-C9 13°; N8-C9-C10-C11 67°; hydrogen bond N16-H···O7 2.30 Å  0.11
3          C1-C2-C4-O5 -114°; C2-C4-O5-C6 85°; C4-O5-C6-O7 5°; O5-C6-N8-C9 -176°; N8-C9-C10-C11 -74°                                0.50
4          C1-C2-C4-O5 118°; C2-C4-O5-C6 -180°; C4-O5-C6-O7 2°; O5-C6-N8-C9 1°; N8-C9-C10-C11 74°; hydrogen bond N16-H···O7 2.28 Å  0.55
5          C1-C2-C4-O5 120°; C2-C4-O5-C6 103°; C4-O5-C6-O7 5°; O5-C6-N8-C9 -178°; N8-C9-C10-C11 -179°                               1.16